Calculated electron affinities of radicals (gas phase, 298.15 K, from a machine-learned potential, ±0.02 eV)

radical,anion,electron affinity (eV)
CC(CN)C[O],CC(CN)C[O-],2.062
[CH2]S(=O)(=O)CC=CCCO,[CH2-]S(=O)(=O)CC=CCCO,2.547
CS(=O)(=O)[CH]C=CCCO,CS(=O)(=O)[CH-]C=CCCO,2.276
CS(=O)(=O)CC=CCC[O],CS(=O)(=O)CC=CCC[O-],2.645
COC([O])(CP(C)C)C(C)C,COC([O-])(CP(C)C)C(C)C,2.669